## Tautomeric equilibria (calculated, gas phase, 298.15 K, ±0.6 kcal/mol)

tautomer A: tautomer B; ΔH (A to B) (kcal/mol); ΔG (A to B) (kcal/mol)
C#CCc1cc([Si](C)(C)C)[nH]n1: C#CCc1cc([Si](C)(C)C)n[nH]1; 1.6; 1.7
CC(=O)Oc1cccnc1S(C)(=O)=O: C=C(O)Oc1cccnc1S(C)(=O)=O; 23.1; 24.1
NC(=O)CC=Cc1cccc(C=O)c1: N=C(O)CC=Cc1cccc(C=O)c1; 11.3; 11.7
NC(=O)CC=Cc1cccc(C=O)c1: NC(O)=CC=Cc1cccc(C=O)c1; 17.1; 17.3
O=C(CO)Nc1cccc(-c2ccccc2)c1: O=CC(O)Nc1cccc(-c2ccccc2)c1; 16.6; 17.0
O=C(CO)Nc1cccc(-c2ccccc2)c1: OC=C(O)Nc1cccc(-c2ccccc2)c1; 23.2; 23.5
O=C(CO)Nc1cccc(-c2ccccc2)c1: OCC(O)=Nc1cccc(-c2ccccc2)c1; 10.9; 11.5